**Conformers, computed (gas phase, atoms numbered as in the SMILES, hydrogens last, ±0.004 eV)**

NC[C@H]1CCC[C@H]2C[C@H](N)[C@@H]2CC1

conformer	shape	relative energy (eV)
1	H14-N1-C2-C3 175°; N1-C2-C3-C4 171°; C8-C9-N10-H29 -171°	0.000
2	H14-N1-C2-C3 -69°; N1-C2-C3-C4 171°; C8-C9-N10-H29 -171°	0.013
3	H14-N1-C2-C3 180°; N1-C2-C3-C4 174°; C8-C9-N10-H29 -175°	0.020
4	H14-N1-C2-C3 63°; N1-C2-C3-C4 170°; C8-C9-N10-H29 -172°	0.022
5	H14-N1-C2-C3 71°; N1-C2-C3-C4 173°; C8-C9-N10-H29 -48°	0.037

NC[C@H]1CCC[C@H]2C[C@@H](N)[C@H]2CC1

conformer	shape	relative energy (eV)
1	H14-N1-C2-C3 67°; N1-C2-C3-C4 62°; C8-C9-N10-H29 58°	0.000
2	H14-N1-C2-C3 -174°; N1-C2-C3-C4 63°; C8-C9-N10-H29 -77°	0.008
3	H14-N1-C2-C3 -168°; N1-C2-C3-C4 175°; C8-C9-N10-H29 179°	0.018
4	H14-N1-C2-C3 63°; N1-C2-C3-C4 175°; C8-C9-N10-H29 178°	0.021
5	H14-N1-C2-C3 -60°; N1-C2-C3-C4 65°; C8-C9-N10-H29 -76°	0.024